Reaction enthalpies from bond strengths, calculated (isolated molecules, 298.15 K, bond dissociation enthalpies in kJ/mol, ±2 kJ/mol)

NC(=O)CC(=O)OO[N+](=O)[O-] + [H][H] -> N + O=CCC(=O)OO[N+](=O)[O-]
Broken: N-C in NC(=O)CC(=O)OO[N+](=O)[O-] 428.0, H-H in [H][H] 435.4
Formed: N-H in N 448.6, C-H in O=CCC(=O)OO[N+](=O)[O-] 378.7
ΔH = 863.4 - 827.3 = 36.1 kJ/mol